**Vibrations of C[C@H](COc1n[nH]cc1CN(C(=O)O)c1cc[nH]c1)CC(N)=O, C14H19N5O4 (calculated, gas phase, harmonic)**

Frequencies (harmonic, cm-1): 22, 28, 37, 48, 54, 64, 76, 98, 104, 111, 143, 150, 192, 201, 217, 229, 252, 258, 323, 335, 358, 385, 402, 404, 412, 427, 438, 440, 446, 476, 528, 562, 578, 619, 634, 643, 648, 653, 680, 696, 715, 725, 738, 772, 790, 812, 829, 843, 870, 897, 898, 903, 905, 950, 957, 976, 976, 1049, 1057, 1078, 1080, 1091, 1103, 1118, 1159, 1164, 1168, 1190, 1199, 1217, 1225, 1246, 1275, 1292, 1296, 1308, 1330, 1339, 1356, 1373, 1394, 1414, 1415, 1421, 1427, 1441, 1470, 1482, 1496, 1498, 1506, 1509, 1517, 1521, 1540, 1558, 1619, 1640, 1643, 1763, 1788, 3030, 3031, 3038, 3060, 3069, 3089, 3095, 3106, 3121, 3125, 3260, 3260, 3280, 3322, 3556, 3699, 3703, 3706, 3803
Zero-point energy: 214.5 kcal/mol
Entropy at 298.15 K (vibrations below 60 cm^-1 counted as 60): 651.2 J/(mol K)
Rotational constants (GHz): 0.497, 0.153, 0.134